# Conformers (computed, gas phase, atoms numbered as in the SMILES, hydrogens last, from a machine-learned potential, ±0.1 kcal/mol)

## C#C[C@@H]1C[C@@](C)(SC)[C@H]([N+](=O)[O-])[C@@H]1Oc1ccc(F)c(N)n1

conformer,shape,energy above the lowest (kcal/mol)
1,C4-C5-S7-C8 -179°; C5-C9-N10-O11 117°; C9-C13-O14-C15 165°; C13-O14-C15-C16 177°; C18-C20-N21-H37 23°,0.00
2,C4-C5-S7-C8 -68°; C5-C9-N10-O11 118°; C9-C13-O14-C15 165°; C13-O14-C15-C16 177°; C18-C20-N21-H37 23°,0.91
3,C4-C5-S7-C8 179°; C5-C9-N10-O11 119°; C9-C13-O14-C15 78°; C13-O14-C15-C16 175°; C18-C20-N21-H37 23°,0.95
4,C4-C5-S7-C8 171°; C5-C9-N10-O11 131°; C9-C13-O14-C15 95°; C13-O14-C15-C16 173°; C18-C20-N21-H37 22°,1.13
5,C4-C5-S7-C8 -66°; C5-C9-N10-O11 121°; C9-C13-O14-C15 78°; C13-O14-C15-C16 176°; C18-C20-N21-H37 23°,1.72

## C#C[C@@H]1C[C@](C)(SC)[C@@H]([N+](=O)[O-])[C@@H]1Oc1ccc(F)c(N)n1

conformer,shape,energy above the lowest (kcal/mol)
1,C4-C5-S7-C8 177°; C5-C9-N10-O11 83°; C9-C13-O14-C15 75°; C13-O14-C15-C16 175°; C18-C20-N21-H37 21°,0.00
2,C4-C5-S7-C8 177°; C5-C9-N10-O11 83°; C9-C13-O14-C15 75°; C13-O14-C15-C16 177°; C18-C20-N21-H37 22°,0.02
3,C4-C5-S7-C8 -62°; C5-C9-N10-O11 83°; C9-C13-O14-C15 76°; C13-O14-C15-C16 177°; C18-C20-N21-H37 21°,0.53
4,C4-C5-S7-C8 57°; C5-C9-N10-O11 -95°; C9-C13-O14-C15 72°; C13-O14-C15-C16 175°; C18-C20-N21-H37 21°,1.42
5,C4-C5-S7-C8 -179°; C5-C9-N10-O11 87°; C9-C13-O14-C15 168°; C13-O14-C15-C16 -180°; C18-C20-N21-H37 22°,1.98

## C#C[C@@H]1C[C@@H](C)[C@@](NC(=O)Nc2ccccc2S)(N(C)C)O1

conformer,shape,energy above the lowest (kcal/mol)
1,C5-C7-N8-C9 -160°; C7-N8-C9-O10 155°; N8-C9-N11-C12 173°; C9-N11-C12-C13 -7°; C16-C17-S18-H37 119°; hydrogen bond N11-H···N19 2.04 Å,0.00
2,C5-C7-N8-C9 31°; C7-N8-C9-O10 23°; N8-C9-N11-C12 -177°; C9-N11-C12-C13 4°; C16-C17-S18-H37 102°,0.36
3,C5-C7-N8-C9 45°; C7-N8-C9-O10 3°; N8-C9-N11-C12 29°; C9-N11-C12-C13 93°; C16-C17-S18-H37 168°,0.46
4,C5-C7-N8-C9 46°; C7-N8-C9-O10 -5°; N8-C9-N11-C12 -10°; C9-N11-C12-C13 65°; C16-C17-S18-H37 12°,1.23

## C#C[C@@H]1C[C@@H](C)[C@](NC(=O)Nc2ccccc2S)(N(C)C)O1

conformer,shape,energy above the lowest (kcal/mol)
1,C5-C7-N8-C9 160°; C7-N8-C9-O10 -148°; N8-C9-N11-C12 -172°; C9-N11-C12-C13 -30°; C16-C17-S18-H37 136°; hydrogen bond N11-H···N19 1.98 Å,0.00
2,C5-C7-N8-C9 159°; C7-N8-C9-O10 -150°; N8-C9-N11-C12 -171°; C9-N11-C12-C13 -30°; C16-C17-S18-H37 133°; hydrogen bond N11-H···N19 2.01 Å,1.15
3,C5-C7-N8-C9 164°; C7-N8-C9-O10 -155°; N8-C9-N11-C12 173°; C9-N11-C12-C13 -123°; C16-C17-S18-H37 134°; hydrogen bond N11-H···N19 2.00 Å,3.36
4,C5-C7-N8-C9 71°; C7-N8-C9-O10 -145°; N8-C9-N11-C12 -180°; C9-N11-C12-C13 11°; C16-C17-S18-H37 96°; hydrogen bond N11-H···O22 1.97 Å,3.47
5,C5-C7-N8-C9 -47°; C7-N8-C9-O10 0°; N8-C9-N11-C12 -175°; C9-N11-C12-C13 11°; C16-C17-S18-H37 -106°,4.16

## C#C[C@@H]1C[C@H](C)[C@](NC(=O)Nc2ccccc2S)(N(C)C)O1

conformer,shape,energy above the lowest (kcal/mol)
1,C5-C7-N8-C9 161°; C7-N8-C9-O10 -152°; N8-C9-N11-C12 -171°; C9-N11-C12-C13 -29°; C16-C17-S18-H37 133°; hydrogen bond N11-H···N19 1.98 Å,0.00
2,C5-C7-N8-C9 160°; C7-N8-C9-O10 157°; N8-C9-N11-C12 176°; C9-N11-C12-C13 2°; C16-C17-S18-H37 116°; hydrogen bond N11-H···O22 1.94 Å,0.81
3,C5-C7-N8-C9 -66°; C7-N8-C9-O10 150°; N8-C9-N11-C12 179°; C9-N11-C12-C13 2°; C16-C17-S18-H37 -119°; hydrogen bond N11-H···N19 1.97 Å,0.88
4,C5-C7-N8-C9 -178°; C7-N8-C9-O10 145°; N8-C9-N11-C12 171°; C9-N11-C12-C13 27°; C16-C17-S18-H37 -132°; hydrogen bond N11-H···O22 2.04 Å,1.82
5,C5-C7-N8-C9 59°; C7-N8-C9-O10 7°; N8-C9-N11-C12 -180°; C9-N11-C12-C13 5°; C16-C17-S18-H37 -103°,4.08

## C#C[C@@H]1C[C@@H](C)[C@H]2C[C@@H](C(=O)OC3CCCCC3)C[C@@]12[Si](C)(C)C

conformer,shape,energy above the lowest (kcal/mol)
1,C8-C9-C10-O11 20°; C9-C10-O12-C13 -176°; C10-O12-C13-C14 -159°; C19-C20-Si21-C22 -163°; O12 on C13 equatorial,0.00
2,C8-C9-C10-O11 71°; C9-C10-O12-C13 179°; C10-O12-C13-C14 -155°; C19-C20-Si21-C22 165°; O12 on C13 equatorial,1.79
3,C8-C9-C10-O11 103°; C9-C10-O12-C13 176°; C10-O12-C13-C14 159°; C19-C20-Si21-C22 79°; O12 on C13 axial,2.36
4,C8-C9-C10-O11 100°; C9-C10-O12-C13 175°; C10-O12-C13-C14 158°; C19-C20-Si21-C22 -40°; O12 on C13 axial,2.41
5,C8-C9-C10-O11 -129°; C9-C10-O12-C13 178°; C10-O12-C13-C14 -83°; C19-C20-Si21-C22 53°; O12 on C13 equatorial,3.93